Weakest bonds of unstable molecules, computed (gas phase, 298.15 K, machine-learned potential, ±2 kJ/mol)

| molecule | weakest bond | bond dissociation enthalpy (kJ/mol) |
| --- | --- | --- |
| CSC1CCN([N+](=O)[O-])C(=O)C1 | N-N | 187 |